Conformers (computed, gas phase, atoms numbered as in the SMILES, hydrogens last, ±0.1 kcal/mol)

**CC#CCOC(=O)Cc1ccc(C#N)cc1**

conformer: shape | energy above the lowest (kcal/mol)
- 1: C3-C4-O5-C6 -79°; C4-O5-C6-O7 -9°; O5-C6-C8-C9 -85°; C6-C8-C9-C10 -78° | 0.00
- 2: C3-C4-O5-C6 -179°; C4-O5-C6-O7 -2°; O5-C6-C8-C9 -83°; C6-C8-C9-C10 -87° | 0.29
- 3: C3-C4-O5-C6 -179°; C4-O5-C6-O7 -2°; O5-C6-C8-C9 -83°; C6-C8-C9-C10 -85° | 0.30
- 4: C3-C4-O5-C6 -178°; C4-O5-C6-O7 -2°; O5-C6-C8-C9 -82°; C6-C8-C9-C10 -84° | 0.30
- 5: C3-C4-O5-C6 175°; C4-O5-C6-O7 2°; O5-C6-C8-C9 81°; C6-C8-C9-C10 80° | 0.33

**CSCC(=O)NCBr**

- 1: C1-S2-C3-C4 63°; S2-C3-C4-O5 -144°; C3-C4-N6-C7 -172°; C4-N6-C7-Br8 86° | 0.00
- 2: C1-S2-C3-C4 69°; S2-C3-C4-O5 -157°; C3-C4-N6-C7 170°; C4-N6-C7-Br8 -89° | 1.06
- 3: C1-S2-C3-C4 -50°; S2-C3-C4-O5 109°; C3-C4-N6-C7 19°; C4-N6-C7-Br8 95° | 5.26
- 4: C1-S2-C3-C4 179°; S2-C3-C4-O5 -108°; C3-C4-N6-C7 12°; C4-N6-C7-Br8 77° | 5.32
- 5: C1-S2-C3-C4 -68°; S2-C3-C4-O5 5°; C3-C4-N6-C7 -14°; C4-N6-C7-Br8 -76° | 5.95

16
CSCC(=O)NCBr conformer 1, 0.00 kcal/mol
C 0.7013 1.1729 -1.8319
S 1.4960 1.5477 -0.2576
C 0.0364 1.5178 0.7973
C -0.6803 0.1809 0.8712
O -1.8884 0.1087 0.9445
N 0.1346 -0.9204 0.8965
C -0.4157 -2.2134 0.7932
Br -0.6752 -2.7805 -1.0864
H 1.4790 1.1940 -2.5909
H 0.2435 0.1851 -1.8168
H -0.0463 1.9279 -2.0638
H -0.6928 2.2567 0.4725
H 0.3765 1.7882 1.7975
H 1.0965 -0.7719 0.6295
H -1.4052 -2.2312 1.2298
H 0.2403 -2.9624 1.2155

16
CSCC(=O)NCBr conformer 2, 1.06 kcal/mol
C 0.2617 2.3475 -0.8131
S 0.0854 1.9456 0.9344
C -1.1960 0.6888 0.8028
C -0.8035 -0.6341 0.1645
O -1.6400 -1.3606 -0.3304
N 0.5257 -0.9464 0.2016
C 0.9774 -2.2281 -0.1751
Br 1.0209 -3.4969 1.3362
H -0.6731 2.7410 -1.2053
H 1.0309 3.1119 -0.8888
H 0.5672 1.4734 -1.3842
H -1.5190 0.4724 1.8219
H -2.0568 1.0710 0.2580
H 1.1336 -0.3220 0.7086
H 0.2906 -2.6625 -0.8899
H 1.9951 -2.2007 -0.5413

16
CSCC(=O)NCBr conformer 3, 5.26 kcal/mol
C 2.1046 -0.8011 0.3697
S 1.2868 0.6098 1.1327
C -0.3566 -0.0971 1.3969
C -0.9441 -0.7556 0.1685
O -1.0471 -1.9636 0.0975
N -1.4117 0.0376 -0.8534
C -1.1089 1.3943 -1.0946
Br 0.3752 1.6321 -2.3822
H 3.1455 -0.5148 0.2411
H 1.6746 -1.0249 -0.6040
H 2.0453 -1.6746 1.0148
H -0.3167 -0.8670 2.1626
H -0.9827 0.7228 1.7480
H -1.7386 -0.5040 -1.6392
H -1.9397 1.9068 -1.5634
H -0.7858 1.8995 -0.1950

16
CSCC(=O)NCBr conformer 4, 5.32 kcal/mol
C -1.5971 -2.0067 1.0838
S -1.1057 -1.1397 -0.4150
C 0.5781 -0.7061 0.0978
C 1.2943 0.0407 -1.0051
O 2.1883 -0.4599 -1.6511
N 0.8717 1.3260 -1.2656
C 0.0146 2.0891 -0.4521
Br 0.9017 2.8639 1.1536
H -2.6273 -2.3242 0.9433
H -0.9721 -2.8828 1.2405
H -1.5410 -1.3485 1.9482
H 0.5371 -0.0995 1.0044
H 1.1494 -1.6110 0.2853
H 1.4642 1.8131 -1.9193
H -0.3566 2.9507 -0.9905
H -0.7995 1.4947 -0.0583

**CP(C)CC(=S)OC[S@](C)=O**

- 1: C1-P2-C4-C5 -75°; P2-C4-C5-S6 102°; C4-C5-O7-C8 171°; C5-O7-C8-S9 -83°; O7-C8-S9-C10 -63° | 0.00
- 2: C1-P2-C4-C5 -63°; P2-C4-C5-S6 89°; C4-C5-O7-C8 176°; C5-O7-C8-S9 82°; O7-C8-S9-C10 -155° | 0.08
- 3: C1-P2-C4-C5 -40°; P2-C4-C5-S6 -88°; C4-C5-O7-C8 -176°; C5-O7-C8-S9 -85°; O7-C8-S9-C10 -65° | 0.42
- 4: C1-P2-C4-C5 -43°; P2-C4-C5-S6 -87°; C4-C5-O7-C8 -179°; C5-O7-C8-S9 -173°; O7-C8-S9-C10 -66° | 0.58
- 5: C1-P2-C4-C5 -76°; P2-C4-C5-S6 -91°; C4-C5-O7-C8 -173°; C5-O7-C8-S9 82°; O7-C8-S9-C10 -175° | 0.62

**O=C(CB(O)O)/N=C/Cc1ccccc1**

- 1: O1-C2-C3-B4 -120°; C2-C3-B4-O5 -35°; C3-B4-O5-H18 2°; C3-B4-O6-H19 178°; O1-C2-N7-C8 -42°; hydrogen bond O5-H···N7 1.99 Å | 0.00
- 2: O1-C2-C3-B4 121°; C2-C3-B4-O5 -149°; C3-B4-O5-H18 -178°; C3-B4-O6-H19 -2°; O1-C2-N7-C8 44°; hydrogen bond O6-H···N7 1.97 Å | 0.09
- 3: O1-C2-C3-B4 -119°; C2-C3-B4-O5 146°; C3-B4-O5-H18 -4°; C3-B4-O6-H19 4°; O1-C2-N7-C8 -46°; hydrogen bond O6-H···N7 2.00 Å | 2.64
- 4: O1-C2-C3-B4 -102°; C2-C3-B4-O5 28°; C3-B4-O5-H18 180°; C3-B4-O6-H19 -177°; O1-C2-N7-C8 -50° | 7.48